Conformers (computed, isolated molecules, atoms numbered as in the SMILES, hydrogens last, from a machine-learned potential, ±0.1 kcal/mol):

NC(=O)[C@@H]1CCCC[C@H]1Nc1cnccn1:

conformer: shape, energy above the lowest (kcal/mol)
1: H17-N1-C2-O3 5°; N1-C2-C4-C5 -115°; C8-C9-N10-C11 72°; C9-N10-C11-C12 169°; C2 on C4 equatorial; N10 on C9 equatorial, 0.00
2: H17-N1-C2-O3 6°; N1-C2-C4-C5 -161°; C8-C9-N10-C11 -156°; C9-N10-C11-C12 173°; C2 on C4 axial; N10 on C9 axial, 0.24
3: H17-N1-C2-O3 -161°; N1-C2-C4-C5 -129°; C8-C9-N10-C11 -84°; C9-N10-C11-C12 -167°; C2 on C4 equatorial; N10 on C9 equatorial, 1.23
4: H17-N1-C2-O3 164°; N1-C2-C4-C5 -179°; C8-C9-N10-C11 -82°; C9-N10-C11-C12 -43°; C2 on C4 equatorial; N10 on C9 equatorial, 2.12

NC(=O)[C@@H]1CCCC[C@@H]1OC(=O)c1cccc2cnccc12:

1: H23-N1-C2-O3 5°; N1-C2-C4-C5 -163°; C8-C9-O10-C11 91°; C9-O10-C11-O12 -9°; O10-C11-C13-C14 -24°; C2 on C4 equatorial; O10 on C9 axial, 0.00
2: H23-N1-C2-O3 7°; N1-C2-C4-C5 153°; C8-C9-O10-C11 118°; C9-O10-C11-O12 8°; O10-C11-C13-C14 16°; C2 on C4 equatorial; O10 on C9 axial; hydrogen bond N1-H···O12 2.09 Å, 0.05
3: H23-N1-C2-O3 7°; N1-C2-C4-C5 157°; C8-C9-O10-C11 118°; C9-O10-C11-O12 7°; O10-C11-C13-C14 154°; C2 on C4 equatorial; O10 on C9 axial; hydrogen bond N1-H···O12 2.10 Å, 0.61
4: H23-N1-C2-O3 172°; N1-C2-C4-C5 179°; C8-C9-O10-C11 86°; C9-O10-C11-O12 5°; O10-C11-C13-C14 32°; C2 on C4 axial; O10 on C9 equatorial, 0.94
5: H23-N1-C2-O3 6°; N1-C2-C4-C5 -177°; C8-C9-O10-C11 84°; C9-O10-C11-O12 4°; O10-C11-C13-C14 -144°; C2 on C4 axial; O10 on C9 equatorial, 1.17